## Reaction energies (calculated, gas phase, 298.15 K, machine-learned potential, ±0.03 eV)

reaction: reaction enthalpy (eV)
NCc1nc(-c2ccccc2)ccc1Cl + hydrogen chloride, Cl → NCc1cccc(-c2ccccc2)n1 + chlorine, ClCl: 1.242
NCc1cccc(-c2ccccc2[N+](=O)[O-])n1 + water, O → NCc1cccc(-c2ccccc2)n1 + nitric acid, O[N+](=O)[O-]: 1.168
NCc1nc(-c2ccccc2)ccc1[N+](=O)[O-] + water, O → NCc1cccc(-c2ccccc2)n1 + nitric acid, O[N+](=O)[O-]: 1.176
NC(Cl)c1cccc(C(=O)O)n1 + hydrogen chloride, Cl → NCc1cccc(C(=O)O)n1 + chlorine, ClCl: 1.429
COC(=O)c1cccc(CN)n1 + water, O → NCc1cccc(C(=O)O)n1 + methanol, CO: 0.070
NCc1ccc([N+](=O)[O-])c(C(=O)O)n1 + water, O → NCc1cccc(C(=O)O)n1 + nitric acid, O[N+](=O)[O-]: 0.841
NCc1nc(C(F)(F)F)ccc1[N+](=O)[O-] + water, O → NCc1cccc(C(F)(F)F)n1 + nitric acid, O[N+](=O)[O-]: 1.059
NCc1nc(C(F)(F)F)ccc1Cl + hydrogen chloride, Cl → NCc1cccc(C(F)(F)F)n1 + chlorine, ClCl: 1.224
NCc1cc(Cl)cc(C(F)(F)F)n1 + hydrogen chloride, Cl → NCc1cccc(C(F)(F)F)n1 + chlorine, ClCl: 1.230
ammonia, N + NCc1cccc(C(=O)O)n1 → NCc1cccc(C(N)=O)n1 + water, O: -0.137
NC(=O)c1cccc(C(N)Cl)n1 + hydrogen chloride, Cl → NCc1cccc(C(N)=O)n1 + chlorine, ClCl: 1.469
NCc1cc([N+](=O)[O-])cc(C(N)=O)n1 + water, O → NCc1cccc(C(N)=O)n1 + nitric acid, O[N+](=O)[O-]: 1.191
NCc1cc(Cl)cc(C(N)=O)n1 + hydrogen chloride, Cl → NCc1cccc(C(N)=O)n1 + chlorine, ClCl: 1.267